Proton affinities, calculated (isolated molecules, 298.15 K, ±0.6 kcal/mol)

C=CS(=O)(=O)CCc1ccccc1

ion formed: atom; proton affinity (kcal/mol)
C=CS(=O)(=[OH+])CCc1ccccc1: O; 203.2

CC1CCC(C#N)CC1C(=O)Nc1ccccn1

CC1CCC(C#N)CC1C(=O)Nc1cccc[nH+]1: N; 230.0
CC1CCC(C#N)CC1C(=[OH+])Nc1ccccn1: O; 221.1
CC1CCC(C#[NH+])CC1C(=O)Nc1ccccn1: N; 197.7

CSCCc1cccc(C(C)C)c1

C[SH+]CCc1cccc(C(C)C)c1: S; 208.8

C[Si](C)(C)CC=NO

C[Si](C)(C)CC=[NH+]O: N; 213.7
C[Si](C)(C)CC=N[OH2+]: O; 188.7

NCN1CC(c2ccccc2)CC1=O

NCN1CC(c2ccccc2)CC1=[OH+]: O; 225.5
[NH3+]CN1CC(c2ccccc2)CC1=O: N; 223.4

C#Cc1c[nH]c(OC)n1

C#Cc1c[nH]c(OC)[nH+]1: N; 224.6
C#Cc1c[nH]c([OH+]C)n1: O; 173.8

O=C(O)C=CC1CCC1

OC(=[OH+])C=CC1CCC1: O; 200.1

CN(C[Si](C)(C)C)C(=O)CCN

CN(C[Si](C)(C)C)C(=[OH+])CCN: O; 237.5
CN(C[Si](C)(C)C)C(=O)CC[NH3+]: N; 236.5

COC(=O)N1CCN(S)CC1

COC(=O)N1CC[NH+](S)CC1: N; 212.2
COC(=[OH+])N1CCN(S)CC1: O; 208.4
COC(=O)N1CCN([SH2+])CC1: S; 188.1
C[OH+]C(=O)N1CCN(S)CC1: O; 181.1

NCc1c(Cl)cncc1COc1ccc2ccccc2c1

[NH3+]Cc1c(Cl)cncc1COc1ccc2ccccc2c1: N; 225.5
NCc1c(Cl)c[nH+]cc1COc1ccc2ccccc2c1: N; 224.6